# Computed conformers of 2-(4-methoxyphenyl)furan (COc1ccc(-c2ccco2)cc1) (isolated molecules, atoms numbered as in the SMILES, hydrogens last, machine-learned potential, ±0.004 eV)

conformer,shape,relative energy (eV)
1,C1-O2-C3-C4 0°; C5-C6-C7-C8 -178°,0.000
2,C1-O2-C3-C4 0°; C5-C6-C7-C8 0°,0.006